Calculated proton affinities of C#CC1CCN(OC)CC1 (gas phase, 298.15 K, ±2 kJ/mol)

ion formed: atom; proton affinity (kJ/mol)
C#CC1CC[NH+](OC)CC1: N; 918.0
C#CC1CCN([OH+]C)CC1: O; 802.7